# Heats of reaction (calculated, gas phase, 298.15 K, machine-learned potential, ±0.03 eV)

reaction: type, heat of reaction (eV), ΔG (eV)
- C=Cc1ncco1 + nitric acid (O[N+](=O)[O-]) → C=Cc1ncc([N+](=O)[O-])o1 + water (O): nitration of the aromatic ring with nitric acid, -1.020, -0.964
- C=Cc1ncco1 + hydrogen chloride (Cl) → CC(Cl)c1ncco1: addition of hydrogen chloride to the C=C bond, -0.551, -0.096
- C=Cc1ncco1 + water (O) → CC(O)c1ncco1: addition of water to the C=C bond, -0.432, 0.045
- C=Cc1ncco1 + hydrogen bromide (Br) → CC(Br)c1ncco1: addition of hydrogen bromide to the C=C bond, -0.647, -0.191
- CC(CS)CC=O + methanol (CO) → COC(O)CC(C)CS: addition of methanol to the carbonyl group, -0.474, 0.062
- CC(CS)CC=O + methylamine (CN) → CN=CCC(C)CS + water (O): imine formation with methylamine, -0.184, -0.150
- CC(CS)CC=O + hydrogen peroxide (OO) → CC(CS)CC(=O)O + water (O): oxidation of the C(=O)-H group with hydrogen peroxide, -3.848, -3.801
- CC(CS)CC=O + methane (C) → formaldehyde (C=O) + CCC(C)CS: exchange of groups with methane, 0.504, 0.454
- C#CCOC(=O)NCC(=O)OC + water (O) → hydroxymethylacetylene (C#CCO) + COC(=O)CNC(=O)O: hydrolysis of the C(=O)-O bond, 0.102, 0.030
- C#CCOC(=O)NCC(=O)OC + water (O) → C#CCOC(=O)NCC(=O)O + methanol (CO): hydrolysis of the C(=O)-O bond, 0.226, 0.173
- C#CCOC(=O)NCC(=O)OC + methane (C) → C#CCOC(=O)NC + methyl acetate (COC(C)=O): exchange of groups with methane, 0.141, -0.015
- C#CCOC(=O)NCC(=O)OC + methane (C) → C#CCOC(=O)NCC + methyl formate (COC=O): exchange of groups with methane, 0.358, 0.259
- CC(CCl)N(C)C + water (O) → CC(CO)N(C)C + hydrogen chloride (Cl): exchange of chlorine for hydroxyl, 0.134, 0.179
- CC(CCl)N(C)C → C=C(C)N(C)C + hydrogen chloride (Cl): loss of hydrogen chloride, 0.337, -0.109
- CC(CCl)N(C)C + chlorine (ClCl) → CC(CCl)N(C)CCl + hydrogen chloride (Cl): chlorination of a saturated carbon, -1.501, -1.460
- CC(CCl)N(C)C + methane (C) → chloroethane (CCCl) + CCN(C)C: exchange of groups with methane, 0.125, 0.035
- O=CCNCc1ccccc1 + hydroxylamine (NO) → ON=CCNCc1ccccc1 + water (O): oxime formation, -0.528, -0.481
- O=CCNCc1ccccc1 + methane (C) → formaldehyde (C=O) + CCNCc1ccccc1: exchange of groups with methane, 0.449, 0.386
- O=CCNCc1ccccc1 + chlorine (ClCl) → O=CC(Cl)NCc1ccccc1 + hydrogen chloride (Cl): chlorination of a saturated carbon, -1.451, -1.430
- O=CCNCc1ccccc1 + nitric acid (O[N+](=O)[O-]) → O=CCNCc1ccccc1[N+](=O)[O-] + water (O): nitration of the aromatic ring with nitric acid, -1.242, -1.159
- C=CCC=CC(=O)CBr + methane (C) → C=CC(=O)CBr + 1-butene (C=CCC): exchange of groups with methane, 0.269, 0.168
- C=CCC=CC(=O)CBr + 1,3-butadiene (C=CC=C) → O=C(C=CCC1CC=CCC1)CBr: Diels-Alder reaction with 1,3-butadiene, -1.750, -1.091
- C=CCC=CC(=O)CBr + hydrogen bromide (Br) → O=C(C=CCCCBr)CBr: addition of hydrogen bromide to the C=C bond, -0.775, -0.271
- C=CCC=CC(=O)CBr + hydrogen cyanide (C#N) → C=CCC=CC(O)(C#N)CBr: addition of hydrogen cyanide to the carbonyl group, -0.406, 0.094
- NNC1CCNCO1 + chlorine (ClCl) → NNC1OCNCC1Cl + hydrogen chloride (Cl): chlorination of a saturated carbon, -1.264, -1.245
- NNC1CCNCO1 + chlorine (ClCl) → NNC1(Cl)CCNCO1 + hydrogen chloride (Cl): chlorination of a saturated carbon, -1.580, -1.545